Calculated reaction thermochemistry (gas phase, 298.15 K, from a machine-learned potential, ±3 kJ/mol)

| reaction | heat of reaction (kJ/mol) |
| --- | --- |
| CC(=O)C(CF)CCN(C)C + ClCl → CC(=O)C(Cl)(CF)CCN(C)C + Cl | -114.3 |
| CC(=O)C(CF)CCN(C)C + [H][H] → CC(O)C(CF)CCN(C)C | -56.9 |
| CC(=O)C(CF)CCN(C)C + C#N → CN(C)CCC(CF)C(C)(O)C#N | -48.2 |
| CC(=O)C(CF)CCN(C)C + CO → COC(C)(O)C(CF)CCN(C)C | -44.2 |
| CC(=O)C(CF)CCN(C)C + C → CC(=O)C(C)CCN(C)C + CF | 24.6 |
| CC(=O)C(CF)CCN(C)C + C → CCC(CF)C(C)=O + CN(C)C | 28.6 |
| CC(=O)C(CF)CCN(C)C + ClCl → CC(=O)C(CCN(C)C)C(F)Cl + Cl | -130.2 |
| CC(=O)C(CF)CCN(C)C + NO → CC(=NO)C(CF)CCN(C)C + O | -37.7 |
| COC(=O)c1ccc2ccc(Cl)cc2n1 + O[N+](=O)[O-] → COC(=O)c1nc2cc(Cl)ccc2cc1[N+](=O)[O-] + O | -93.5 |
| COC(=O)c1ccc2ccc(Cl)cc2n1 + O → CO + O=C(O)c1ccc2ccc(Cl)cc2n1 | 7.6 |
| COC(=O)c1ccc2ccc(Cl)cc2n1 + C → COC=O + Cc1ccc2ccc(Cl)cc2n1 | 20.7 |
| COC(=O)c1ccc2ccc(Cl)cc2n1 + ClCl → COC(=O)c1cc(Cl)c2ccc(Cl)cc2n1 + Cl | -120.7 |
| COC(=O)c1ccc2ccc(Cl)cc2n1 + ClCl → COC(=O)c1nc2cc(Cl)ccc2cc1Cl + Cl | -99.0 |
| COC(=O)c1ccc2ccc(Cl)cc2n1 + ClCl → O=C(OCCl)c1ccc2ccc(Cl)cc2n1 + Cl | -116.6 |
| COC(=O)c1ccc2ccc(Cl)cc2n1 + O[N+](=O)[O-] → COC(=O)c1ccc2c([N+](=O)[O-])cc(Cl)cc2n1 + O | -103.3 |
| C=CCC=NCC(C)C + O → CC(C)CN=CCCCO | -46.5 |
| C=CCC=NCC(C)C + [H][H] → CCCC=NCC(C)C | -126.5 |
| C=CCC=NCC(C)C + Br → CC(C)CN=CCCCBr | -75.7 |
| C=CCC=NCC(C)C + C=CC=C → CC(C)CN=CCC1CC=CCC1 | -165.3 |
| C=CCC=NCC(C)C + [H][H] → C=CCCNCC(C)C | -83.7 |
| C=CCC=NCC(C)C + ClCl → C=CCC=NCC(C)CCl + Cl | -124.3 |
| C=CCC=NCC(C)C + Cl → CC(C)CN=CCCCCl | -62.7 |
| C=CCC=NCC(C)C + Br → CC(C)CN=CCC(C)Br | -79.7 |